# Calculated electron affinities of radicals (gas phase, 298.15 K, ±2 kJ/mol)

{"radical": "[C]#Cc1ccc2c(C(C)C)c[nH]c2c1", "anion": "[C-]#Cc1ccc2c(C(C)C)c[nH]c2c1", "electron_affinity_kj_per_mol": 284.2}
{"radical": "C#Cc1ccc2c(c1)[N]C=C2C(C)C", "anion": "C#Cc1ccc2c(C(C)C)c[n-]c2c1", "electron_affinity_kj_per_mol": 249.6}
{"radical": "[C]#Cc1ccc2c(C(F)(F)F)c[nH]c2c1", "anion": "[C-]#Cc1ccc2c(C(F)(F)F)c[nH]c2c1", "electron_affinity_kj_per_mol": 315.1}
{"radical": "C#Cc1ccc2c(c1)[N]C=C2C(F)(F)F", "anion": "C#Cc1ccc2c(C(F)(F)F)c[n-]c2c1", "electron_affinity_kj_per_mol": 320.6}
{"radical": "[C]#Cc1ccc2c(C)c[nH]c2c1", "anion": "[C-]#Cc1ccc2c(C)c[nH]c2c1", "electron_affinity_kj_per_mol": 283.1}
{"radical": "C#Cc1ccc2c(c1)[N]C=C2C", "anion": "C#Cc1ccc2c(C)c[n-]c2c1", "electron_affinity_kj_per_mol": 244.4}
{"radical": "[C]#Cc1ccc2c(C=O)c[nH]c2c1", "anion": "[C-]#Cc1ccc2c(C=O)c[nH]c2c1", "electron_affinity_kj_per_mol": 311.5}
{"radical": "C#Cc1ccc2c(c1)[N]C=C2C=O", "anion": "C#Cc1ccc2c(C=O)c[n-]c2c1", "electron_affinity_kj_per_mol": 326.7}